## Calculated bond dissociation enthalpy by substituent (isolated molecules, 298.15 K, ±1.9 kJ/mol)

substituent	molecule	product	bond dissociation enthalpy (kJ/mol)
mercapto	O=C(CS)c1cccc(C2CC2)c1	O=[C]CS + [c]1cccc(C2CC2)c1	410.7
phenyl	O=C(Cc1ccccc1)c1cccc(C2CC2)c1	O=[C]Cc1ccccc1 + [c]1cccc(C2CC2)c1	412.7
acetoxy	CC(=O)OCC(=O)c1cccc(C2CC2)c1	CC(=O)OC[C]=O + [c]1cccc(C2CC2)c1	413.0
nitro	O=C(C[N+](=O)[O-])c1cccc(C2CC2)c1	O=[C]C[N+](=O)[O-] + [c]1cccc(C2CC2)c1	418.3
hydroxy	O=C(CO)c1cccc(C2CC2)c1	O=[C]CO + [c]1cccc(C2CC2)c1	423.7

substituent	molecule	product	bond dissociation enthalpy (kJ/mol)
2-furyl	N#CC(O)Cc1ccco1	N#C[CH]O + [CH2]c1ccco1	266.7
4-nitrophenyl	N#CC(O)Cc1ccc([N+](=O)[O-])cc1	N#C[CH]O + [CH2]c1ccc([N+](=O)[O-])cc1	274.7
phenyl	N#CC(O)Cc1ccccc1	N#C[CH]O + [CH2]c1ccccc1	282.9
trifluoromethoxy	N#CC(O)COC(F)(F)F	N#C[CH]O + [CH2]OC(F)(F)F	321.8
methoxymethyl	COCCC(O)C#N	[CH2]COC + N#C[CH]O	344.3

substituent	molecule	product	bond dissociation enthalpy (kJ/mol)
amino	CN(CBr)C(=O)CN	CN(CBr)C(=O)[CH]N + [H]	335.3
carboxy	CN(CBr)C(=O)CC(=O)O	CN(CBr)C(=O)[CH]C(=O)O + [H]	391.5
bromo	CN(CBr)C(=O)CBr	CN(CBr)C(=O)[CH]Br + [H]	394.5
isopropyl	CC(C)CC(=O)N(C)CBr	CC(C)[CH]C(=O)N(C)CBr + [H]	395.9
fluoro	CN(CBr)C(=O)CF	CN(CBr)C(=O)[CH]F + [H]	397.3